Vibrations of CO/C=C\OCF, C4H7FO2, computed (gas phase, harmonic)

Vibrational wavenumbers, cm⁻¹: 7, 24, 103, 158, 180, 312, 365, 543, 559, 719, 774, 863, 945, 1029, 1076, 1167, 1181, 1184, 1215, 1238, 1302, 1331, 1413, 1455, 1489, 1506, 1514, 1537, 1755, 3020, 3057, 3087, 3159, 3160, 3183, 3223
Zero-point energy: 292.1 kJ/mol
Entropy at 298.15 K (vibrations below 60 cm^-1 counted as 60): 375.1 J/(mol K)
Rotational constants (GHz): 12.287, 1.007, 0.961